## Acidities, calculated (gas phase, 298.15 K, ±0.03 eV)

### CC(=O)c1cccc2nc(Sc3ccc(S(C)(=O)=O)nc3)nnc12

{"ion_formed": "[CH2-]C(=O)c1cccc2nc(Sc3ccc(S(C)(=O)=O)nc3)nnc12", "atom": "C", "deprotonation_enthalpy_ev": 15.230}
{"ion_formed": "[CH2-]S(=O)(=O)c1ccc(Sc2nnc3c(C(C)=O)cccc3n2)cn1", "atom": "C", "deprotonation_enthalpy_ev": 15.471}

### CCc1ncccc1C(C)=O

{"ion_formed": "[CH2-]C(=O)c1cccnc1CC", "atom": "C", "deprotonation_enthalpy_ev": 15.460}